## Bond strengths (calculated, isolated molecules, 298.15 K, ±0.5 kcal/mol)

### CC(=O)NCC(=O)CN

| bond | radicals formed | bond dissociation enthalpy (kcal/mol) |
| --- | --- | --- |
| C-H | CC(=O)NCC(=O)[CH]N + [H] (hydrogen atom) | 75.7 |
| C-C | [CH2]NC(C)=O + NC[C]=O | 78.1 |
| C-C | CC(=O)NC[C]=O + [CH2]N | 79.5 |
| C-N | [CH2]C(=O)CNC(C)=O + [NH2] (amino radical) | 80.0 |
| C-H | CC(=O)N[CH]C(=O)CN + [H] (hydrogen atom) | 81.5 |
| C-C | [CH3] (methyl radical) + NCC(=O)CN[C]=O | 89.2 |
| C-N | CC([NH])=O + [CH2]C(=O)CN | 90.9 |
| C-N | C[C]=O (acetyl radical) + [NH]CC(=O)CN | 97.4 |
| C-H | [CH2]C(=O)NCC(=O)CN + [H] (hydrogen atom) | 98.5 |
| N-H | CC(=O)NCC(=O)C[NH] + [H] (hydrogen atom) | 100.8 |
| N-H | CC(=O)[N]CC(=O)CN + [H] (hydrogen atom) | 109.1 |

### N#CC1=CCCS1(=O)=O

| bond | radicals formed | bond dissociation enthalpy (kcal/mol) |
| --- | --- | --- |
| C-H | N#CC1=C[CH]CS1(=O)=O + [H] (hydrogen atom) | 83.0 |
| C-H | N#CC1=CC[CH]S1(=O)=O + [H] (hydrogen atom) | 99.6 |
| C-H | N#CC1=[C]CCS1(=O)=O + [H] (hydrogen atom) | 113.2 |
| C-C | [C]#N + O=S1(=O)[C]=CCC1 | 133.0 |

### CNS(=O)(=O)CSC

| bond | radicals formed | bond dissociation enthalpy (kcal/mol) |
| --- | --- | --- |
| C-S | CN[S](=O)=O + [CH2]SC | 67.1 |
| N-S | C[NH] + CSC[S](=O)=O | 75.2 |
| C-S | [CH2]S(=O)(=O)NC + C[S] | 76.3 |
| C-S | CNS(=O)(=O)C[S] + [CH3] (methyl radical) | 76.4 |
| C-N | [CH3] (methyl radical) + CSCS([NH])(=O)=O | 90.8 |
| C-H | CNS(=O)(=O)[CH]SC + [H] (hydrogen atom) | 94.6 |
| C-H | [CH2]NS(=O)(=O)CSC + [H] (hydrogen atom) | 95.5 |
| C-H | [CH2]SCS(=O)(=O)NC + [H] (hydrogen atom) | 95.8 |
| N-H | C[N]S(=O)(=O)CSC + [H] (hydrogen atom) | 101.4 |